## Computed isomers (isolated molecules, 298.15 K, ±0.017 eV)

### C14H20BNO3S

isomer: enthalpy above the lowest of these (eV)
OB(O)[C@H]1CCSC[C@H]2CCC[C@]21/C=C/c1cnco1: 0.000
OB(O)[C@H]1CCSC[C@H]2CCC[C@@]21/C=C/c1cnco1: 0.063
OB(O)[C@H]1CCSC[C@@H]2CCC[C@]21/C=C\c1cnco1: 0.221
OB(O)[C@H]1CCSC[C@H]2CCC[C@@]21/C=C\c1cnco1: 0.287

### C6H10FNO3

CC(=O)N[C@H](F)CCC(=O)O: 0.000
O=C(CCCO)O/N=C/CF: 3.182